# Proton affinities, computed (gas phase, 298.15 K, ±0.6 kcal/mol)

## C=CC(OC(C)=O)c1ccc(Cl)cc1

ion formed	atom	proton affinity (kcal/mol)
C=CC(OC(C)=[OH+])c1ccc(Cl)cc1	O	202.1
C=CC([OH+]C(C)=O)c1ccc(Cl)cc1	O	184.6

## C=CC(OC(C)=O)c1ccc(F)cc1

ion formed	atom	proton affinity (kcal/mol)
C=CC(OC(C)=[OH+])c1ccc(F)cc1	O	201.2

## C=CC(OC(C)=O)c1ccc([N+](=O)[O-])cc1

ion formed	atom	proton affinity (kcal/mol)
C=CC(OC(C)=[OH+])c1ccc([N+](=O)[O-])cc1	O	196.3
C=CC([OH+]C(C)=O)c1ccc([N+](=O)[O-])cc1	O	179.1

## C=CC(OC(C)=O)c1ccncc1

ion formed	atom	proton affinity (kcal/mol)
C=CC(OC(C)=O)c1cc[nH+]cc1	N	227.5
C=CC(OC(C)=[OH+])c1ccncc1	O	198.5
C=CC([OH+]C(C)=O)c1ccncc1	O	180.9